## Bonds broken and formed, calculated (gas phase, 298.15 K, bond dissociation enthalpies in kcal/mol, machine-learned potential, ±0.5 kcal/mol)

N#CCC#CCC#N + ammonia, N → N#CCN + cyanomethylacetylene, C#CCC#N
Broken: C-C in N#CCC#CCC#N 114.6, N-H in ammonia, N 107.2
Formed: C-N in N#CCN 77.8, C-H in cyanomethylacetylene, C#CCC#N 134.2
ΔH = 221.8 - 212.0 = 9.8 kcal/mol

N#CCC#CCC(=O)O + methane, C → CCC#CCC#N + formic acid, O=CO
Broken: C-C in N#CCC#CCC(=O)O 79.5, C-H in methane, C 104.7
Formed: C-C in CCC#CCC#N 79.4, C-H in formic acid, O=CO 98.4
ΔH = 184.2 - 177.8 = 6.4 kcal/mol